Computed electron affinities of radicals (gas phase, 298.15 K, from a machine-learned potential, ±1.8 kJ/mol)

| radical | anion | electron affinity (kJ/mol) |
| --- | --- | --- |
| [CH2]C(=O)NC1C=C1 | [CH2-]C(=O)NC1C=C1 | 145 |
| CC(=O)[N]C1C=C1 | CC(=O)[N-]C1C=C1 | 232 |